Conformers (computed, gas phase, atoms numbered as in the SMILES, hydrogens last, ±0.004 eV)

CC(C)(C)c1nc(S(C)(=O)=O)cs1

conformer,shape,relative energy (eV)
1,C1-C2-C5-N6 -56°; N6-C7-S8-C9 58°,0.000
2,C1-C2-C5-N6 35°; N6-C7-S8-C9 57°,0.008
3,C1-C2-C5-N6 -90°; N6-C7-S8-C9 56°,0.011
4,C1-C2-C5-N6 -143°; N6-C7-S8-C9 -58°,0.013

CC(C)c1csc(C(=O)O)n1

conformer,shape,relative energy (eV)
1,C1-C2-C4-C5 -118°; S6-C7-C8-O9 0°; C7-C8-O10-H20 0°; hydrogen bond O10-H···N11 2.11 Å,0.000
2,C1-C2-C4-C5 62°; S6-C7-C8-O9 0°; C7-C8-O10-H20 0°; hydrogen bond O10-H···N11 2.11 Å,0.052
3,C1-C2-C4-C5 -118°; S6-C7-C8-O9 0°; C7-C8-O10-H20 180°,0.087
4,C1-C2-C4-C5 -119°; S6-C7-C8-O9 -180°; C7-C8-O10-H20 -180°,0.128
5,C1-C2-C4-C5 -61°; S6-C7-C8-O9 0°; C7-C8-O10-H20 -180°,0.146